## Proton affinities, calculated (isolated molecules, 298.15 K, from a machine-learned potential, ±0.02 eV)

### CN(C)C=CC(C)(C)C

{"ion_formed": "C[NH+](C)C=CC(C)(C)C", "atom": "N", "proton_affinity_ev": 9.786}

### CN(C)C=CC(F)(F)F

{"ion_formed": "C[NH+](C)C=CC(F)(F)F", "atom": "N", "proton_affinity_ev": 9.041}

### CN(C)C=CC(F)F

{"ion_formed": "C[NH+](C)C=CC(F)F", "atom": "N", "proton_affinity_ev": 9.147}

### CN(C)C=CC(N)=O

{"ion_formed": "CN(C)C=CC(N)=[OH+]", "atom": "O", "proton_affinity_ev": 9.879}
{"ion_formed": "C[NH+](C)C=CC(N)=O", "atom": "N", "proton_affinity_ev": 9.836}

### CN(C)C=CC1CCC1

{"ion_formed": "C[NH+](C)C=CC1CCC1", "atom": "N", "proton_affinity_ev": 9.750}

### CN(C)C=CC1CO1

{"ion_formed": "C[NH+](C)C=CC1CO1", "atom": "N", "proton_affinity_ev": 9.528}

### CN(C)C=CC=O

{"ion_formed": "CN(C)C=CC=[OH+]", "atom": "O", "proton_affinity_ev": 9.878}
{"ion_formed": "C[NH+](C)C=CC=O", "atom": "N", "proton_affinity_ev": 9.326}

### CN(C)C=CCC#N

{"ion_formed": "C[NH+](C)C=CCC#N", "atom": "N", "proton_affinity_ev": 9.352}
{"ion_formed": "CN(C)C=CCC#[NH+]", "atom": "N", "proton_affinity_ev": 8.579}

### CN(C)C=CCCl

{"ion_formed": "C[NH+](C)C=CCCl", "atom": "N", "proton_affinity_ev": 9.445}

### CN(C)C=CCO

{"ion_formed": "C[NH+](C)C=CCO", "atom": "N", "proton_affinity_ev": 9.667}

### CN(C)C=CCl

{"ion_formed": "C[NH+](C)C=CCl", "atom": "N", "proton_affinity_ev": 9.494}